One bond to hydrogen stretched or pressed, calculated positions (Å) and forces (eV/Å, ±0.009). Atoms in the order of the SMILES, hydrogens last

| molecule | bond | relaxed length (Å) | length (Å) | force on H, away from its neighbour (eV/Å) | energy above the relaxed shape (eV) |
| --- | --- | --- | --- | --- | --- |
| OCOCc1ccc(Cl)cc1 | C4–H15 | 1.09 | 1.31 | -3.92 | 0.52 |
| Fc1ccc(N2C[C@H]2[C@@H]2CO2)cc1 | C7–H16 | 1.09 | 1.20 | -2.70 | 0.16 |
| N[C@H](CCF)C1CC1 | C7–H17 | 1.08 | 0.95 | 6.62 | 0.38 |
| NCSSCC1CCC1 | C2–H12 | 1.08 | 1.19 | -2.67 | 0.16 |

OCOCc1ccc(Cl)cc1

{"atoms": ["O", "C", "O", "C", "C", "C", "C", "C", "Cl", "C", "C", "H", "H", "H", "H", "H", "H", "H", "H", "H"],
 "positions": [[-2.27, -2.24, 0.65], [-1.48, -1.95, -0.47], [-1.83, -0.76, -1.1], [-1.6, 0.39, -0.29], [-0.14, 0.64, -0.05], [0.36, 0.76, 1.25], [1.71, 1.0, 1.48], [2.57, 1.1, 0.39], [4.26, 1.38, 0.66], [2.1, 0.97, -0.91], [0.75, 0.75, -1.12], [-3.17, -2.37, 0.34], [-1.57, -2.72, -1.23], [-0.45, -1.92, -0.09], [-2.13, 1.38, -0.97], [-2.13, 0.3, 0.66], [-0.31, 0.66, 2.09], [2.1, 1.08, 2.48], [2.79, 1.06, -1.74], [0.37, 0.64, -2.13]],
 "forces": [[0.0, 0.01, 0.0], [-0.01, -0.03, 0.06], [-0.03, 0.29, -0.02], [-1.28, 2.45, -1.83], [-0.15, 0.11, -0.14], [-0.01, 0.0, -0.01], [-0.03, -0.03, 0.04], [0.03, 0.01, -0.01], [0.0, 0.0, 0.0], [-0.01, -0.01, -0.02], [0.03, -0.03, -0.01], [-0.01, 0.0, 0.0], [0.01, 0.01, -0.02], [0.02, 0.0, 0.0], [1.56, -2.96, 2.04], [-0.1, 0.14, -0.1], [-0.01, 0.01, 0.02], [0.0, 0.0, -0.01], [-0.01, 0.0, 0.01], [-0.01, 0.02, 0.01]]}

Fc1ccc(N2C[C@H]2[C@@H]2CO2)cc1

{"atoms": ["F", "C", "C", "C", "C", "N", "C", "C", "C", "C", "O", "C", "C", "H", "H", "H", "H", "H", "H", "H", "H", "H", "H"],
 "positions": [[-1.18, -2.76, -3.34], [-0.88, -2.18, -2.16], [0.24, -2.6, -1.47], [0.55, -1.99, -0.26], [-0.26, -0.98, 0.25], [0.01, -0.41, 1.51], [1.36, 0.01, 1.83], [0.3, 1.02, 1.62], [0.35, 1.86, 0.4], [0.3, 3.32, 0.5], [-0.85, 2.58, 0.09], [-1.39, -0.59, -0.46], [-1.7, -1.18, -1.68], [0.86, -3.39, -1.88], [1.43, -2.31, 0.29], [2.18, -0.1, 0.96], [1.71, -0.22, 2.83], [-0.16, 1.5, 2.47], [0.83, 1.42, -0.47], [0.75, 3.92, -0.27], [0.22, 3.77, 1.48], [-2.01, 0.2, -0.07], [-2.57, -0.88, -2.24]],
 "forces": [[0.0, 0.01, 0.02], [0.01, -0.03, -0.02], [-0.04, 0.02, 0.0], [0.06, -0.04, 0.02], [-0.07, 0.01, -0.03], [0.14, -0.03, -0.02], [1.58, -0.2, -1.84], [0.08, 0.01, -0.05], [0.0, -0.02, -0.04], [-0.01, 0.01, 0.03], [0.0, 0.0, 0.0], [0.03, 0.01, 0.03], [-0.05, 0.02, -0.02], [0.02, -0.02, -0.01], [-0.03, 0.01, -0.02], [-1.83, 0.24, 1.97], [0.08, -0.03, -0.06], [-0.01, 0.01, 0.02], [-0.01, 0.01, 0.02], [0.01, 0.01, -0.02], [0.0, 0.0, 0.0], [0.0, 0.0, 0.0], [0.02, -0.01, 0.01]]}

N[C@H](CCF)C1CC1

{"atoms": ["N", "C", "C", "C", "F", "C", "C", "C", "H", "H", "H", "H", "H", "H", "H", "H", "H", "H", "H", "H"],
 "positions": [[1.44, 1.03, 0.12], [0.33, 0.1, -0.1], [-0.68, 0.72, -1.06], [-0.09, 1.13, -2.38], [0.51, 0.03, -2.99], [-0.32, -0.2, 1.22], [-1.06, -1.49, 1.4], [0.26, -1.28, 2.09], [2.06, 1.03, -0.69], [2.0, 0.7, 0.9], [0.66, -0.85, -0.53], [-1.5, 0.02, -1.22], [-1.1, 1.62, -0.59], [-0.85, 1.51, -3.06], [0.69, 1.89, -2.25], [-0.71, 0.67, 1.74], [-1.08, -2.09, 0.66], [-1.95, -1.49, 2.01], [0.26, -1.15, 3.16], [1.11, -1.83, 1.7]],
 "forces": [[-0.02, -0.02, 0.03], [0.02, -0.02, 0.0], [0.02, 0.01, 0.0], [0.0, -0.01, 0.03], [0.0, 0.0, 0.0], [-0.01, 0.07, 0.1], [0.1, 4.01, 5.01], [-0.03, 0.06, 0.07], [0.01, 0.01, -0.02], [-0.01, 0.0, -0.01], [-0.01, 0.01, 0.0], [-0.01, 0.0, -0.01], [0.0, -0.01, -0.01], [0.0, 0.0, -0.01], [0.0, 0.0, -0.01], [0.02, -0.02, -0.01], [-0.11, -4.15, -5.16], [0.03, 0.06, 0.05], [0.01, 0.01, -0.04], [0.0, -0.02, -0.01]]}

NCSSCC1CCC1

{"atoms": ["N", "C", "S", "S", "C", "C", "C", "C", "C", "H", "H", "H", "H", "H", "H", "H", "H", "H", "H", "H", "H", "H"],
 "positions": [[1.74, 1.7, 2.23], [1.54, 2.05, 0.86], [-0.07, 2.86, 0.43], [-1.42, 1.52, 1.15], [-1.77, 0.44, -0.27], [-0.59, -0.36, -0.75], [-0.84, -1.52, -1.75], [0.26, -2.32, -1.02], [0.07, -1.38, 0.2], [1.66, 2.52, 2.83], [1.02, 1.05, 2.53], [1.66, 1.08, 0.18], [2.28, 2.79, 0.55], [-2.19, 1.05, -1.07], [-2.55, -0.23, 0.11], [0.17, 0.32, -1.16], [-0.72, -1.31, -2.81], [-1.83, -1.95, -1.58], [0.1, -3.38, -0.87], [1.23, -2.16, -1.49], [0.95, -1.08, 0.76], [-0.67, -1.78, 0.89]],
 "forces": [[0.0, -0.05, -0.1], [0.19, -1.98, -1.37], [0.04, -0.06, -0.01], [-0.01, 0.0, 0.02], [0.02, 0.0, -0.01], [-0.01, -0.01, 0.02], [0.01, 0.0, 0.01], [0.02, 0.01, -0.01], [-0.01, 0.01, 0.0], [0.0, 0.0, -0.03], [-0.01, -0.01, 0.01], [-0.2, 2.17, 1.54], [0.0, -0.06, -0.04], [0.0, 0.01, 0.0], [0.0, 0.0, 0.0], [-0.01, 0.0, 0.0], [0.0, 0.0, -0.02], [-0.02, -0.01, 0.0], [0.0, -0.01, 0.0], [0.0, -0.01, 0.0], [-0.01, 0.0, -0.01], [0.01, 0.0, 0.0]]}